# Calculated electron affinities of radicals (isolated molecules, 298.15 K, ±0.4 kcal/mol)

{"radical": "FCC(F)C[S]", "anion": "FCC(F)C[S-]", "electron_affinity_kcal_per_mol": 59.1}